Bond lengths and angles, computed (isolated molecules, atoms numbered as in the SMILES, hydrogens last)

**FC(F)c1ncccc1C1CCC1**

bond: length (Å)
F1-C2: 1.361
C2-F3: 1.362
C2-C4: 1.505
C4:N5: 1.334
N5:C6: 1.334
C6:C7: 1.385
C7:C8: 1.388
C8:C9: 1.393
C9-C10: 1.501
C10-C11: 1.545
C11-C12: 1.542
C12-C13: 1.542
C9:C4: 1.404
C13-C10: 1.553
C2-H14: 1.087
C6-H15: 1.082
C7-H16: 1.080
C8-H17: 1.081
C10-H18: 1.091
C11-H19: 1.088
C11-H20: 1.090
C12-H21: 1.089
C12-H22: 1.087
C13-H23: 1.085
C13-H24: 1.090

angle: value (degrees)
F1-C2-F3: 106.6
F1-C2-C4: 111.7
F3-C2-C4: 110.9
C2-C4-N5: 112.1
C2-C4-C9: 123.5
N5-C4-C9: 124.4
C4-N5-C6: 118.1
N5-C6-C7: 122.6
C6-C7-C8: 118.5
C7-C8-C9: 120.5
C8-C9-C10: 120.5
C8-C9-C4: 115.9
C10-C9-C4: 123.6
C9-C10-C11: 119.4

**CSc1nc2ccc(C3CC3)cc2[nH]1**

bond: length (Å)
C1-S2: 1.799
S2-C3: 1.741
C3:N4: 1.305
N4:C5: 1.392
C5:C6: 1.391
C6:C7: 1.387
C7:C8: 1.407
C8-C9: 1.485
C9-C10: 1.508
C10-C11: 1.498
C8:C12: 1.394
C12:C13: 1.388
C13:N14: 1.382
N14:C3: 1.373
C13:C5: 1.403
C11-C9: 1.508
C1-H15: 1.085
C1-H16: 1.087
C1-H17: 1.085
C6-H18: 1.080
C7-H19: 1.082
C9-H20: 1.081
C10-H21: 1.079
C10-H22: 1.080
C11-H23: 1.080
C11-H24: 1.079
C12-H25: 1.082
N14-H26: 1.003

angle: value (degrees)
C1-S2-C3: 98.4
S2-C3-N4: 126.4
S2-C3-N14: 119.9
N4-C3-N14: 113.7
C3-N4-C5: 104.4
N4-C5-C6: 130.0
N4-C5-C13: 110.6
C6-C5-C13: 119.5
C5-C6-C7: 117.9
C6-C7-C8: 122.5
C7-C8-C9: 118.7
C7-C8-C12: 119.8
C9-C8-C12: 121.5
C8-C9-C10: 120.9

**OCC[C@H]1CC[C@@H](B(O)O)CC1**

bond: length (Å)
O1-C2: 1.422
C2-C3: 1.520
C3-C4: 1.536
C4-C5: 1.535
C5-C6: 1.529
C6-C7: 1.529
C7-B8: 1.578
B8-O9: 1.363
B8-O10: 1.368
C7-C11: 1.535
C11-C12: 1.526
C12-C4: 1.535
O1-H13: 0.959
C2-H14: 1.088
C2-H15: 1.092
C3-H16: 1.093
C3-H17: 1.096
C4-H18: 1.094
C5-H19: 1.094
C5-H20: 1.093
C6-H21: 1.094
C6-H22: 1.094
C7-H23: 1.099
O9-H24: 0.960
O10-H25: 0.957
C11-H26: 1.090
C11-H27: 1.093
C12-H28: 1.093
C12-H29: 1.094

angle: value (degrees)
O1-C2-C3: 111.1
C2-C3-C4: 119.2
C3-C4-C5: 114.1
C3-C4-C12: 114.8
C5-C4-C12: 111.1
C4-C5-C6: 114.8
C5-C6-C7: 112.0
C6-C7-B8: 114.3
C6-C7-C11: 109.5
B8-C7-C11: 111.2
C7-B8-O9: 118.5
C7-B8-O10: 124.2
O9-B8-O10: 117.3
C7-C11-C12: 111.4

**OCC[C@H]1CC[C@H](B(O)O)CC1**

bond: length (Å)
O1-C2: 1.424
C2-C3: 1.513
C3-C4: 1.526
C4-C5: 1.527
C5-C6: 1.524
C6-C7: 1.537
C7-B8: 1.577
B8-O9: 1.363
B8-O10: 1.369
C7-C11: 1.530
C11-C12: 1.526
C12-C4: 1.526
O1-H13: 0.958
C2-H14: 1.093
C2-H15: 1.094
C3-H16: 1.093
C3-H17: 1.095
C4-H18: 1.095
C5-H19: 1.093
C5-H20: 1.096
C6-H21: 1.090
C6-H22: 1.096
C7-H23: 1.098
O9-H24: 0.959
O10-H25: 0.958
C11-H26: 1.094
C11-H27: 1.097
C12-H28: 1.091
C12-H29: 1.096

angle: value (degrees)
O1-C2-C3: 108.2
C2-C3-C4: 114.8
C3-C4-C5: 110.1
C3-C4-C12: 112.7
C5-C4-C12: 110.0
C4-C5-C6: 112.2
C5-C6-C7: 111.5
C6-C7-B8: 110.8
C6-C7-C11: 109.8
B8-C7-C11: 114.4
C7-B8-O9: 118.5
C7-B8-O10: 124.1
O9-B8-O10: 117.3
C7-C11-C12: 112.2